**Conformers, computed (isolated molecules, atoms numbered as in the SMILES, hydrogens last, ±0.1 kcal/mol)**

O=C([C@H]1CCCCN(CC(F)(F)F)C1)[C@@H]1CC[C@@H](Br)C1

conformer: shape | energy above the lowest (kcal/mol)
- 1: O1-C2-C3-C4 -119°; C7-N8-C9-C10 -62°; N8-C9-C10-F11 -53°; O1-C2-C15-C16 19° | 0.00
- 2: O1-C2-C3-C4 -113°; C7-N8-C9-C10 64°; N8-C9-C10-F11 168°; O1-C2-C15-C16 -1° | 1.73
- 3: O1-C2-C3-C4 -9°; C7-N8-C9-C10 -76°; N8-C9-C10-F11 50°; O1-C2-C15-C16 44° | 1.76
- 4: O1-C2-C3-C4 -101°; C7-N8-C9-C10 69°; N8-C9-C10-F11 -56°; O1-C2-C15-C16 25° | 2.16
- 5: O1-C2-C3-C4 17°; C7-N8-C9-C10 -70°; N8-C9-C10-F11 176°; O1-C2-C15-C16 105° | 2.76

O=C([C@H]1CC[C@H](Br)C1)[C@H]1CCCCN(CC(F)(F)F)C1

- 1: O1-C2-C3-C4 -98°; O1-C2-C9-C10 -95°; C13-N14-C15-C16 -143°; N14-C15-C16-F17 -179° | 0.00
- 2: O1-C2-C3-C4 -96°; O1-C2-C9-C10 -91°; C13-N14-C15-C16 -142°; N14-C15-C16-F17 63° | 0.02
- 3: O1-C2-C3-C4 -11°; O1-C2-C9-C10 -38°; C13-N14-C15-C16 -142°; N14-C15-C16-F17 -179° | 0.86
- 4: O1-C2-C3-C4 -57°; O1-C2-C9-C10 -19°; C13-N14-C15-C16 -142°; N14-C15-C16-F17 62° | 1.27
- 5: O1-C2-C3-C4 -93°; O1-C2-C9-C10 -96°; C13-N14-C15-C16 64°; N14-C15-C16-F17 48° | 1.29

O=C([C@H]1CC[C@@H](Br)C1)[C@H]1CCCCN(CC(F)(F)F)C1

- 1: O1-C2-C3-C4 -5°; O1-C2-C9-C10 -49°; C13-N14-C15-C16 66°; N14-C15-C16-F17 -70° | 0.00
- 2: O1-C2-C3-C4 2°; O1-C2-C9-C10 -47°; C13-N14-C15-C16 -138°; N14-C15-C16-F17 63° | 0.09
- 3: O1-C2-C3-C4 -147°; O1-C2-C9-C10 -48°; C13-N14-C15-C16 66°; N14-C15-C16-F17 -67° | 0.17
- 4: O1-C2-C3-C4 -97°; O1-C2-C9-C10 -92°; C13-N14-C15-C16 -88°; N14-C15-C16-F17 58° | 0.20
- 5: O1-C2-C3-C4 7°; O1-C2-C9-C10 -66°; C13-N14-C15-C16 71°; N14-C15-C16-F17 -55° | 1.23

O=C([C@H]1CC[C@H](Cl)[C@H]2NN(/C=N\O)C[C@H]2[C@@H]1F)n1ncc(CO)n1

- 1: O1-C2-C3-C4 107°; N9-N10-C11-N12 37°; C11-N12-O13-H34 178°; O1-C2-N18-N19 -178°; C20-C21-C22-O23 -166°; hydrogen bond N9-H···O13 1.96 Å; hydrogen bond O23-H···N24 2.18 Å | 0.00
- 2: O1-C2-C3-C4 107°; N9-N10-C11-N12 36°; C11-N12-O13-H34 178°; O1-C2-N18-N19 1°; C20-C21-C22-O23 -157°; hydrogen bond N9-H···O13 1.97 Å | 0.96
- 3: O1-C2-C3-C4 -50°; N9-N10-C11-N12 48°; C11-N12-O13-H34 -180°; O1-C2-N18-N19 178°; C20-C21-C22-O23 -64°; hydrogen bond N9-H···O13 2.03 Å | 1.11
- 4: O1-C2-C3-C4 106°; N9-N10-C11-N12 174°; C11-N12-O13-H34 179°; O1-C2-N18-N19 -176°; C20-C21-C22-O23 -65° | 1.19
- 5: O1-C2-C3-C4 -93°; N9-N10-C11-N12 48°; C11-N12-O13-H34 179°; O1-C2-N18-N19 -180°; C20-C21-C22-O23 -61°; hydrogen bond N9-H···O13 2.03 Å | 1.37

O=C([C@H]1CC[C@H](Cl)[C@@H]2NN(/C=N/O)C[C@H]2[C@H]1F)n1ncc(CO)n1

- 1: O1-C2-C3-C4 -19°; N9-N10-C11-N12 153°; C11-N12-O13-H34 178°; O1-C2-N18-N19 173°; C20-C21-C22-O23 167°; hydrogen bond O23-H···N24 2.18 Å | 0.00
- 2: O1-C2-C3-C4 -16°; N9-N10-C11-N12 154°; C11-N12-O13-H34 -179°; O1-C2-N18-N19 -8°; C20-C21-C22-O23 -166° | 0.05
- 3: O1-C2-C3-C4 -18°; N9-N10-C11-N12 153°; C11-N12-O13-H34 177°; O1-C2-N18-N19 -6°; C20-C21-C22-O23 -55° | 0.32
- 4: O1-C2-C3-C4 -18°; N9-N10-C11-N12 154°; C11-N12-O13-H34 178°; O1-C2-N18-N19 -5°; C20-C21-C22-O23 -44° | 0.35
- 5: O1-C2-C3-C4 -112°; N9-N10-C11-N12 153°; C11-N12-O13-H34 -180°; O1-C2-N18-N19 -174°; C20-C21-C22-O23 159°; hydrogen bond O23-H···N24 2.23 Å | 1.54

O=C([C@H]1CC[C@H](Cl)[C@@H]2NN(/C=N/O)C[C@@H]2[C@H]1F)n1ncc(CO)n1

- 1: O1-C2-C3-C4 -19°; N9-N10-C11-N12 -18°; C11-N12-O13-H34 -180°; O1-C2-N18-N19 -2°; C20-C21-C22-O23 14° | 0.00
- 2: O1-C2-C3-C4 -53°; N9-N10-C11-N12 -14°; C11-N12-O13-H34 -179°; O1-C2-N18-N19 -5°; C20-C21-C22-O23 -67° | 0.09
- 3: O1-C2-C3-C4 -19°; N9-N10-C11-N12 -21°; C11-N12-O13-H34 -177°; O1-C2-N18-N19 175°; C20-C21-C22-O23 -55° | 0.26
- 4: O1-C2-C3-C4 -19°; N9-N10-C11-N12 -139°; C11-N12-O13-H34 -180°; O1-C2-N18-N19 177°; C20-C21-C22-O23 -162°; hydrogen bond O23-H···N24 2.20 Å | 0.53